Bond dissociation enthalpies (computed, gas phase, 298.15 K, machine-learned potential, ±0.5 kcal/mol):

C#CCC=CC(=O)CS(C)(=O)=O

| bond | radicals formed | bond dissociation enthalpy (kcal/mol) |
| --- | --- | --- |
| C-C | [C]#C + [CH2]C=CC(=O)CS(C)(=O)=O | 106.9 |
| C-C | C#C[CH2] + [CH]=CC(=O)CS(C)(=O)=O | 90.7 |
| C-C | [CH]=CCC#C + CS(=O)(=O)C[C]=O | 100.8 |
| C-C | C#CCC=C[C]=O + [CH2]S(C)(=O)=O | 85.4 |
| C-S | C#CCC=CC([CH2])=O + C[S](=O)=O | 64.7 |
| C-S | C#CCC=CC(=O)C[S](=O)=O + methyl radical, [CH3] | 74.3 |
| C-H | [C]#CCC=CC(=O)CS(C)(=O)=O + hydrogen atom, [H] | 133.7 |
| C-H | C#C[CH]C=CC(=O)CS(C)(=O)=O + hydrogen atom, [H] | 77.0 |
| C-H | C#CC[C]=CC(=O)CS(C)(=O)=O + hydrogen atom, [H] | 109.2 |
| C-H | C#CCC=[C]C(=O)CS(C)(=O)=O + hydrogen atom, [H] | 109.8 |
| C-H | C#CCC=CC(=O)[CH]S(C)(=O)=O + hydrogen atom, [H] | 99.6 |
| C-H | C#CCC=CC(=O)CS([CH2])(=O)=O + hydrogen atom, [H] | 104.6 |

COC(=O)C1CC(Cl)OC1=O

| bond | radicals formed | bond dissociation enthalpy (kcal/mol) |
| --- | --- | --- |
| C-O | methyl radical, [CH3] + [O]C(=O)C1CC(Cl)OC1=O | 90.7 |
| C-O | methoxy radical, C[O] + O=[C]C1CC(Cl)OC1=O | 102.7 |
| C-C | CO[C]=O + O=C1[CH]CC(Cl)O1 | 86.8 |
| C-Cl | COC(=O)C1C[CH]OC1=O + chlorine atom, [Cl] | 83.6 |
| C-H | [CH2]OC(=O)C1CC(Cl)OC1=O + hydrogen atom, [H] | 100.2 |
| C-H | COC(=O)[C]1CC(Cl)OC1=O + hydrogen atom, [H] | 93.5 |
| C-H | COC(=O)C1[CH]C(Cl)OC1=O + hydrogen atom, [H] | 101.2 |
| C-H | COC(=O)C1C[C](Cl)OC1=O + hydrogen atom, [H] | 98.4 |

NC(=O)CC(N)CO

| bond | radicals formed | bond dissociation enthalpy (kcal/mol) |
| --- | --- | --- |
| C-N | amino radical, [NH2] + NC(CO)C[C]=O | 99.5 |
| C-C | N[C]=O + [CH2]C(N)CO | 88.8 |
| C-C | [CH2]C(N)=O + N[CH]CO | 82.6 |
| C-N | NC(=O)C[CH]CO + amino radical, [NH2] | 87.3 |
| C-C | N[CH]CC(N)=O + [CH2]O | 81.6 |
| C-O | [CH2]C(N)CC(N)=O + hydroxyl radical, [OH] | 96.5 |
| N-H | [NH]C(=O)CC(N)CO + hydrogen atom, [H] | 114.0 |
| C-H | NC(=O)[CH]C(N)CO + hydrogen atom, [H] | 96.0 |
| C-H | N[C](CO)CC(N)=O + hydrogen atom, [H] | 91.8 |
| N-H | [NH]C(CO)CC(N)=O + hydrogen atom, [H] | 101.7 |
| C-H | NC(=O)CC(N)[CH]O + hydrogen atom, [H] | 93.6 |
| O-H | NC(=O)CC(N)C[O] + hydrogen atom, [H] | 105.8 |

CC(=O)OC(CCCO)[N+](=O)[O-]

| bond | radicals formed | bond dissociation enthalpy (kcal/mol) |
| --- | --- | --- |
| C-C | methyl radical, [CH3] + O=[C]OC(CCCO)[N+](=O)[O-] | 97.4 |
| C-O | acetyl radical, C[C]=O + [O]C(CCCO)[N+](=O)[O-] | 98.0 |
| C-O | CC([O])=O + O=[N+]([O-])[CH]CCCO | 86.1 |
| C-C | CC(=O)O[CH][N+](=O)[O-] + [CH2]CCO | 93.5 |
| C-C | [CH2]C(OC(C)=O)[N+](=O)[O-] + [CH2]CO | 92.2 |
| C-C | [CH2]CC(OC(C)=O)[N+](=O)[O-] + [CH2]O | 88.0 |
| C-O | [CH2]CCC(OC(C)=O)[N+](=O)[O-] + hydroxyl radical, [OH] | 94.8 |
| C-H | [CH2]C(=O)OC(CCCO)[N+](=O)[O-] + hydrogen atom, [H] | 99.5 |
| C-H | CC(=O)O[C](CCCO)[N+](=O)[O-] + hydrogen atom, [H] | 98.1 |
| C-H | CC(=O)OC([CH]CCO)[N+](=O)[O-] + hydrogen atom, [H] | 99.4 |
| C-H | CC(=O)OC(C[CH]CO)[N+](=O)[O-] + hydrogen atom, [H] | 99.2 |
| C-H | CC(=O)OC(CC[CH]O)[N+](=O)[O-] + hydrogen atom, [H] | 95.8 |
| O-H | CC(=O)OC(CCC[O])[N+](=O)[O-] + hydrogen atom, [H] | 106.0 |
| C-N | CC(=O)O[CH]CCCO + O=[N+][O-] | 60.5 |